Effects of one substituent, computed (isolated molecules, 298.15 K, ±0.6 kcal/mol)

Bond dissociation enthalpy

{"substituent": "ethynyl", "molecule": "C#CC(C)CS", "product": "C#C[CH]CS + [CH3]", "bond_dissociation_enthalpy_kcal_per_mol": 78.3}
{"substituent": "acetyl", "molecule": "CC(=O)C(C)CS", "product": "CC(=O)[CH]CS + [CH3]", "bond_dissociation_enthalpy_kcal_per_mol": 80.6}
{"substituent": "mercapto", "molecule": "CC(S)CS", "product": "[CH3] + S[CH]CS", "bond_dissociation_enthalpy_kcal_per_mol": 83.1}
{"substituent": "cyclopropyl", "molecule": "CC(CS)C1CC1", "product": "[CH3] + SC[CH]C1CC1", "bond_dissociation_enthalpy_kcal_per_mol": 85.5}
{"substituent": "ethyl", "molecule": "CCC(C)CS", "product": "CC[CH]CS + [CH3]", "bond_dissociation_enthalpy_kcal_per_mol": 87.0}
{"substituent": "chloro", "molecule": "CC(Cl)CS", "product": "[CH3] + SC[CH]Cl", "bond_dissociation_enthalpy_kcal_per_mol": 88.1}
{"substituent": "benzyl", "molecule": "CC(CS)Cc1ccccc1", "product": "[CH3] + SC[CH]Cc1ccccc1", "bond_dissociation_enthalpy_kcal_per_mol": 88.1}
{"substituent": "methylsulfonyl", "molecule": "CC(CS)S(C)(=O)=O", "product": "[CH3] + CS(=O)(=O)[CH]CS", "bond_dissociation_enthalpy_kcal_per_mol": 88.6}
{"substituent": "bromo", "molecule": "CC(Br)CS", "product": "[CH3] + SC[CH]Br", "bond_dissociation_enthalpy_kcal_per_mol": 88.9}
{"substituent": "acetoxy", "molecule": "CC(=O)OC(C)CS", "product": "CC(=O)O[CH]CS + [CH3]", "bond_dissociation_enthalpy_kcal_per_mol": 89.1}
{"substituent": "methylsulfonyloxy", "molecule": "CC(CS)OS(C)(=O)=O", "product": "[CH3] + CS(=O)(=O)O[CH]CS", "bond_dissociation_enthalpy_kcal_per_mol": 90.2}
{"substituent": "trifluoromethyl", "molecule": "CC(CS)C(F)(F)F", "product": "[CH3] + FC(F)(F)[CH]CS", "bond_dissociation_enthalpy_kcal_per_mol": 90.4}

{"substituent": "tert-butyl", "molecule": "CC(C)(C)CNC(=O)c1ccccc1", "product": "CC(C)(C)C[N]C(=O)c1ccccc1 + [H]", "bond_dissociation_enthalpy_kcal_per_mol": 105.6}
{"substituent": "isopropyl", "molecule": "CC(C)CNC(=O)c1ccccc1", "product": "CC(C)C[N]C(=O)c1ccccc1 + [H]", "bond_dissociation_enthalpy_kcal_per_mol": 105.7}
{"substituent": "benzyl", "molecule": "O=C(NCCc1ccccc1)c1ccccc1", "product": "O=C([N]CCc1ccccc1)c1ccccc1 + [H]", "bond_dissociation_enthalpy_kcal_per_mol": 105.9}
{"substituent": "cyclopropyl", "molecule": "O=C(NCC1CC1)c1ccccc1", "product": "O=C([N]CC1CC1)c1ccccc1 + [H]", "bond_dissociation_enthalpy_kcal_per_mol": 105.9}
{"substituent": "mercapto", "molecule": "O=C(NCS)c1ccccc1", "product": "O=C([N]CS)c1ccccc1 + [H]", "bond_dissociation_enthalpy_kcal_per_mol": 106.0}
{"substituent": "methyl", "molecule": "CCNC(=O)c1ccccc1", "product": "CC[N]C(=O)c1ccccc1 + [H]", "bond_dissociation_enthalpy_kcal_per_mol": 106.1}
{"substituent": "phenyl", "molecule": "O=C(NCc1ccccc1)c1ccccc1", "product": "O=C([N]Cc1ccccc1)c1ccccc1 + [H]", "bond_dissociation_enthalpy_kcal_per_mol": 106.2}
{"substituent": "bromo", "molecule": "O=C(NCBr)c1ccccc1", "product": "O=C([N]CBr)c1ccccc1 + [H]", "bond_dissociation_enthalpy_kcal_per_mol": 106.9}
{"substituent": "ethynyl", "molecule": "C#CCNC(=O)c1ccccc1", "product": "C#CC[N]C(=O)c1ccccc1 + [H]", "bond_dissociation_enthalpy_kcal_per_mol": 107.0}
{"substituent": "methoxycarbonyl", "molecule": "COC(=O)CNC(=O)c1ccccc1", "product": "COC(=O)C[N]C(=O)c1ccccc1 + [H]", "bond_dissociation_enthalpy_kcal_per_mol": 108.8}
{"substituent": "methylsulfonyl", "molecule": "CS(=O)(=O)CNC(=O)c1ccccc1", "product": "CS(=O)(=O)C[N]C(=O)c1ccccc1 + [H]", "bond_dissociation_enthalpy_kcal_per_mol": 108.9}
{"substituent": "nitro", "molecule": "O=C(NC[N+](=O)[O-])c1ccccc1", "product": "O=C([N]C[N+](=O)[O-])c1ccccc1 + [H]", "bond_dissociation_enthalpy_kcal_per_mol": 109.7}

Loss of water

{"substituent": "methoxy", "molecule": "COC(CO)CC(C)=O", "product": "C=C(CC(C)=O)OC + O", "reaction_enthalpy_kcal_per_mol": 4.4}
{"substituent": "4-pyridyl", "molecule": "CC(=O)CC(CO)c1ccncc1", "product": "C=C(CC(C)=O)c1ccncc1 + O", "reaction_enthalpy_kcal_per_mol": 7.2}
{"substituent": "4-cyanophenyl", "molecule": "CC(=O)CC(CO)c1ccc(C#N)cc1", "product": "C=C(CC(C)=O)c1ccc(C#N)cc1 + O", "reaction_enthalpy_kcal_per_mol": 7.3}
{"substituent": "acetamido", "molecule": "CC(=O)CC(CO)NC(C)=O", "product": "C=C(CC(C)=O)NC(C)=O + O", "reaction_enthalpy_kcal_per_mol": 7.8}
{"substituent": "2-oxopropyl", "molecule": "CC(=O)CC(CO)CC(C)=O", "product": "C=C(CC(C)=O)CC(C)=O + O", "reaction_enthalpy_kcal_per_mol": 8.5}
{"substituent": "methoxycarbonyl", "molecule": "COC(=O)C(CO)CC(C)=O", "product": "C=C(CC(C)=O)C(=O)OC + O", "reaction_enthalpy_kcal_per_mol": 9.4}
{"substituent": "H", "molecule": "CC(=O)CCCO", "product": "C=CCC(C)=O + O", "reaction_enthalpy_kcal_per_mol": 10.9}
{"substituent": "nitro", "molecule": "CC(=O)CC(CO)[N+](=O)[O-]", "product": "C=C(CC(C)=O)[N+](=O)[O-] + O", "reaction_enthalpy_kcal_per_mol": 11.6}